One bond to hydrogen stretched or pressed: calculated positions (bohr) and forces (hartree/bohr, ±0.00018); atoms in the order of the SMILES, hydrogens last

molecule	bond	relaxed length (bohr)	length (bohr)	force on H, away from its neighbour (hartree/bohr)	energy above the relaxed shape (hartree)
C#CCC/C(O)=C\Cl	C1–H9	2.009	2.610	-0.1069	0.0430

C#CCC/C(O)=C\Cl:

atom x y z Fx Fy Fz
C1 3.771 -0.741 -3.753 0.0997 -0.0366 -0.0309
C2 1.719 0.050 -3.156 -0.0029 0.0013 0.0006
C3 -0.773 0.939 -2.354 -0.0008 0.0002 0.0002
C4 -1.851 -0.582 -0.126 0.0000 -0.0002 -0.0002
C5 -0.281 -0.393 2.215 0.0004 -0.0002 -0.0002
O6 1.928 -1.733 2.271 -0.0002 0.0002 0.0001
C7 -0.886 0.908 4.290 0.0000 0.0000 0.0001
Cl8 -3.674 2.570 4.597 -0.0003 0.0000 0.0001
H9 6.125 -1.596 -4.488 -0.0964 0.0350 0.0301
H10 -0.649 2.928 -1.829 0.0000 -0.0001 0.0000
H11 -2.069 0.802 -3.950 0.0002 0.0001 0.0001
H12 -1.988 -2.569 -0.661 0.0000 0.0001 0.0000
H13 -3.745 0.105 0.275 0.0000 0.0000 0.0000
H14 2.579 -1.851 0.574 0.0001 0.0000 -0.0002
H15 0.335 0.966 5.918 0.0001 0.0001 0.0000